Calculated electron affinities of radicals (isolated molecules, 298.15 K, from a machine-learned potential, ±0.02 eV)

| radical | anion | electron affinity (eV) |
| --- | --- | --- |
| CC=CC(=O)CCC[O] | CC=CC(=O)CCC[O-] | 2.314 |
| CC=CC(=O)[CH]CCO | CC=CC(=O)[CH-]CCO | 2.383 |